# Conformers, computed (isolated molecules, atoms numbered as in the SMILES, hydrogens last, from a machine-learned potential, ±0.4 kJ/mol)

## O=S(=O)(N[C@H]1CCOC1)c1nc(Sc2ccccc2)no1

conformer	shape	ΔE (kJ/mol)
1	O1-S2-N4-C5 -175°; S2-N4-C5-C6 126°; O1-S2-C10-N11 -107°; N11-C12-S13-C14 -18°; C12-S13-C14-C15 -90°	0.0
2	O1-S2-N4-C5 -175°; S2-N4-C5-C6 122°; O1-S2-C10-N11 -118°; N11-C12-S13-C14 178°; C12-S13-C14-C15 -84°	3.8
3	O1-S2-N4-C5 179°; S2-N4-C5-C6 117°; O1-S2-C10-N11 108°; N11-C12-S13-C14 30°; C12-S13-C14-C15 81°	5.6
4	O1-S2-N4-C5 -177°; S2-N4-C5-C6 89°; O1-S2-C10-N11 -99°; N11-C12-S13-C14 -179°; C12-S13-C14-C15 -83°	12.0
5	O1-S2-N4-C5 -164°; S2-N4-C5-C6 -142°; O1-S2-C10-N11 -110°; N11-C12-S13-C14 -29°; C12-S13-C14-C15 -61°	14.7

## COc1ccc(CC=C=CBr)cc1

conformer	shape	ΔE (kJ/mol)
1	C1-O2-C3-C4 2°; C5-C6-C7-C8 -80°; C6-C7-C8-C9 1°	0.0
2	C1-O2-C3-C4 -180°; C5-C6-C7-C8 -121°; C6-C7-C8-C9 -113°	1.1
3	C1-O2-C3-C4 179°; C5-C6-C7-C8 68°; C6-C7-C8-C9 -119°	2.4
4	C1-O2-C3-C4 -179°; C5-C6-C7-C8 77°; C6-C7-C8-C9 -121°	2.7
5	C1-O2-C3-C4 1°; C5-C6-C7-C8 81°; C6-C7-C8-C9 -121°	3.1

## CC(=O)c1c[nH]c(C)c1NC[C@H]1[C@@H]2NC[C@@H](O)[C@H]2CC[C@H]1O

conformer	shape	ΔE (kJ/mol)
1	C1-C2-C4-C5 -1°; C7-C9-N10-C11 84°; C9-N10-C11-C12 179°; N10-C11-C12-C13 -57°; C15-C16-O17-H40 169°; C11 on C12 equatorial; N14 on C13 equatorial; C16 on C18 equatorial; O22 on C21 axial; hydrogen bond N10-H···O3 2.19 Å; hydrogen bond N14-H···O3 2.29 Å	0.0
2	C1-C2-C4-C5 -5°; C7-C9-N10-C11 65°; C9-N10-C11-C12 -159°; N10-C11-C12-C13 -56°; C15-C16-O17-H40 -55°; C11 on C12 equatorial; N14 on C13 equatorial; C16 on C18 equatorial; O22 on C21 axial; hydrogen bond N10-H···O3 2.10 Å	13.2
3	C1-C2-C4-C5 3°; C7-C9-N10-C11 -62°; C9-N10-C11-C12 -177°; N10-C11-C12-C13 -160°; C15-C16-O17-H40 171°; C11 on C12 equatorial; N14 on C13 equatorial; C16 on C18 equatorial; O22 on C21 axial; hydrogen bond N10-H···O3 2.07 Å	16.8
4	C1-C2-C4-C5 -1°; C7-C9-N10-C11 -47°; C9-N10-C11-C12 -55°; N10-C11-C12-C13 174°; C15-C16-O17-H40 -65°; C11 on C12 equatorial; N14 on C13 equatorial; C16 on C18 equatorial; O22 on C21 axial; hydrogen bond N10-H···O3 2.09 Å	20.5
5	C1-C2-C4-C5 -2°; C7-C9-N10-C11 63°; C9-N10-C11-C12 179°; N10-C11-C12-C13 60°; C15-C16-O17-H40 -175°; C11 on C12 equatorial; N14 on C13 equatorial; C16 on C18 equatorial; O22 on C21 axial; hydrogen bond N10-H···O3 2.11 Å	23.9

## CC(=O)c1c[nH]c(C)c1NC[C@H]1[C@@H]2NC[C@@H](O)[C@H]2CC[C@@H]1O

conformer	shape	ΔE (kJ/mol)
1	C1-C2-C4-C5 5°; C7-C9-N10-C11 -73°; C9-N10-C11-C12 168°; N10-C11-C12-C13 171°; C15-C16-O17-H40 180°; C11 on C12 equatorial; N14 on C13 equatorial; C16 on C18 equatorial; O22 on C21 equatorial; hydrogen bond N10-H···O3 2.12 Å	0.0
2	C1-C2-C4-C5 -8°; C7-C9-N10-C11 93°; C9-N10-C11-C12 -86°; N10-C11-C12-C13 174°; C15-C16-O17-H40 -65°; C11 on C12 equatorial; N14 on C13 equatorial; C16 on C18 equatorial; O22 on C21 equatorial; hydrogen bond N10-H···O3 2.21 Å	3.4
3	C1-C2-C4-C5 -4°; C7-C9-N10-C11 -112°; C9-N10-C11-C12 -171°; N10-C11-C12-C13 -51°; C15-C16-O17-H40 178°; C11 on C12 equatorial; N14 on C13 equatorial; C16 on C18 equatorial; O22 on C21 equatorial; hydrogen bond O22-H···O3 1.90 Å	4.0
4	C1-C2-C4-C5 -4°; C7-C9-N10-C11 63°; C9-N10-C11-C12 158°; N10-C11-C12-C13 -74°; C15-C16-O17-H40 49°; C11 on C12 equatorial; N14 on C13 equatorial; C16 on C18 equatorial; O22 on C21 equatorial; hydrogen bond N10-H···O3 2.05 Å	14.1
5	C1-C2-C4-C5 4°; C7-C9-N10-C11 -55°; C9-N10-C11-C12 159°; N10-C11-C12-C13 -62°; C15-C16-O17-H40 -59°; C11 on C12 equatorial; N14 on C13 equatorial; C16 on C18 equatorial; O22 on C21 equatorial; hydrogen bond N10-H···O3 2.05 Å	19.8

## O=C(N(c1nccnn1)C(F)F)n1cncn1

conformer	shape	ΔE (kJ/mol)
1	O1-C2-N3-C4 150°; C2-N3-C4-N5 -38°; C2-N3-C10-F11 -116°; O1-C2-N13-C14 -17°	0.0
2	O1-C2-N3-C4 141°; C2-N3-C4-N5 -25°; C2-N3-C10-F11 -48°; O1-C2-N13-C14 -18°	0.1
3	O1-C2-N3-C4 141°; C2-N3-C4-N5 156°; C2-N3-C10-F11 -49°; O1-C2-N13-C14 -18°	0.2
4	O1-C2-N3-C4 -39°; C2-N3-C4-N5 -30°; C2-N3-C10-F11 -7°; O1-C2-N13-C14 -12°	16.1
5	O1-C2-N3-C4 125°; C2-N3-C4-N5 -10°; C2-N3-C10-F11 -46°; O1-C2-N13-C14 156°	19.3

## NC[C@]12CCCC[C@@H]1NCC2

conformer	shape	ΔE (kJ/mol)
1	H12-N1-C2-C3 75°; N1-C2-C3-C4 -61°; C2 on C3 axial; C11 on C3 equatorial; N9 on C8 equatorial	0.0
2	H12-N1-C2-C3 -47°; N1-C2-C3-C4 -173°; C2 on C3 axial; C11 on C3 equatorial; N9 on C8 equatorial; hydrogen bond N1-H···N9 2.24 Å	2.5
3	H12-N1-C2-C3 47°; N1-C2-C3-C4 -177°; C2 on C3 axial; C11 on C3 equatorial; N9 on C8 equatorial	14.8
4	H12-N1-C2-C3 -76°; N1-C2-C3-C4 60°; C2 on C3 axial; C11 on C3 equatorial; N9 on C8 equatorial	17.8
5	H12-N1-C2-C3 60°; N1-C2-C3-C4 45°; C2 on C3 axial; C11 on C3 equatorial; N9 on C8 equatorial	21.7